# Conformers of C#CC[C@H](CN)C(=O)O, computed (gas phase, atoms numbered as in the SMILES, hydrogens last, machine-learned potential, ±0.1 kcal/mol)

conformer	shape	energy above the lowest (kcal/mol)
1	C2-C3-C4-C5 -64°; C3-C4-C5-N6 170°; C4-C5-N6-H16 -76°; C3-C4-C7-O8 -14°; C4-C7-O9-H18 -5°; hydrogen bond O9-H···N6 1.78 Å	0.00
2	C2-C3-C4-C5 -52°; C3-C4-C5-N6 -58°; C4-C5-N6-H16 78°; C3-C4-C7-O8 -92°; C4-C7-O9-H18 4°; hydrogen bond O9-H···N6 1.79 Å	0.71
3	C2-C3-C4-C5 55°; C3-C4-C5-N6 171°; C4-C5-N6-H16 -74°; C3-C4-C7-O8 -20°; C4-C7-O9-H18 -2°; hydrogen bond O9-H···N6 1.78 Å	1.17
4	C2-C3-C4-C5 65°; C3-C4-C5-N6 -76°; C4-C5-N6-H16 69°; C3-C4-C7-O8 -70°; C4-C7-O9-H18 -5°; hydrogen bond O9-H···N6 1.74 Å	1.84
5	C2-C3-C4-C5 65°; C3-C4-C5-N6 171°; C4-C5-N6-H16 -167°; C3-C4-C7-O8 123°; C4-C7-O9-H18 180°	1.90